Vibrations, computed (gas phase, harmonic)

C=CC[C@@](N)(C#N)C[Si](C)(C)C, C9H18N2Si

Frequencies (harmonic, cm-1): 31, 59, 90, 93, 113, 136, 154, 155, 169, 176, 183, 207, 215, 227, 252, 265, 311, 374, 382, 403, 433, 567, 593, 611, 643, 678, 679, 704, 709, 731, 751, 785, 814, 861, 867, 877, 883, 920, 951, 953, 1016, 1032, 1046, 1126, 1161, 1232, 1245, 1291, 1294, 1297, 1304, 1318, 1331, 1368, 1452, 1453, 1455, 1459, 1461, 1471, 1472, 1476, 1481, 1652, 1695, 2268, 3012, 3026, 3028, 3029, 3048, 3063, 3104, 3105, 3109, 3110, 3112, 3119, 3120, 3143, 3153, 3238, 3494, 3585
Zero-point energy: 6.909 eV
Entropy at 298.15 K (vibrations below 60 cm^-1 counted as 60): 535.0 J/(mol K)
Rotational constants (GHz): 1.184, 0.501, 0.455

O=C1OC[C@@H](c2ccc(C(F)(F)F)cc2)[C@@H]1CO, C12H11F3O3

Frequencies (harmonic, cm-1): 5, 31, 46, 52, 96, 118, 131, 177, 196, 210, 244, 268, 292, 398, 411, 414, 423, 441, 475, 508, 556, 584, 601, 615, 640, 646, 688, 740, 759, 780, 829, 852, 858, 875, 922, 978, 990, 995, 1006, 1036, 1066, 1078, 1093, 1112, 1132, 1138, 1180, 1186, 1201, 1209, 1210, 1237, 1254, 1266, 1316, 1329, 1343, 1359, 1363, 1380, 1403, 1418, 1423, 1460, 1505, 1530, 1562, 1630, 1670, 1837, 3033, 3053, 3061, 3071, 3108, 3142, 3178, 3185, 3210, 3214, 3817
Zero-point energy: 5.942 eV
Entropy at 298.15 K (vibrations below 60 cm^-1 counted as 60): 530.6 J/(mol K)
Rotational constants (GHz): 1.119, 0.170, 0.162

COc1ccc(CC(=N)OCP(C)C)cc1, C12H18NO2P

Frequencies (harmonic, cm-1): 22, 31, 42, 72, 78, 82, 106, 167, 180, 201, 211, 217, 229, 263, 268, 303, 350, 360, 378, 417, 424, 475, 523, 533, 604, 646, 664, 685, 723, 728, 738, 775, 793, 826, 834, 836, 842, 870, 872, 922, 945, 951, 970, 973, 975, 1027, 1032, 1082, 1104, 1127, 1176, 1183, 1197, 1214, 1229, 1289, 1295, 1314, 1319, 1326, 1334, 1336, 1352, 1402, 1454, 1459, 1460, 1473, 1477, 1480, 1481, 1484, 1507, 1518, 1555, 1630, 1664, 1702, 3020, 3031, 3032, 3062, 3067, 3088, 3117, 3118, 3122, 3125, 3135, 3137, 3159, 3172, 3180, 3206, 3220, 3531
Zero-point energy: 7.706 eV
Entropy at 298.15 K (vibrations below 60 cm^-1 counted as 60): 560.0 J/(mol K)
Rotational constants (GHz): 0.690, 0.312, 0.254

O=c1cc(C(F)(F)F)oc2ccccc12, C10H5F3O2

Frequencies (harmonic, cm-1): 36, 68, 127, 142, 161, 237, 280, 292, 329, 354, 437, 493, 515, 520, 538, 545, 601, 627, 683, 710, 726, 763, 771, 790, 864, 884, 892, 940, 986, 1011, 1041, 1085, 1105, 1145, 1170, 1208, 1235, 1257, 1268, 1294, 1335, 1358, 1448, 1504, 1515, 1626, 1663, 1697, 1732, 3195, 3205, 3215, 3220, 3245
Zero-point energy: 3.601 eV
Entropy at 298.15 K (vibrations below 60 cm^-1 counted as 60): 443.0 J/(mol K)
Rotational constants (GHz): 1.200, 0.410, 0.323

c1ncc2c(n1)[C@@H]1CCCC[C@@]1(CCCn1ncnn1)CC2, C16H22N6

Frequencies (harmonic, cm-1): 9, 33, 35, 54, 75, 95, 124, 180, 191, 205, 211, 272, 285, 292, 321, 350, 361, 377, 386, 424, 428, 466, 486, 504, 518, 542, 589, 632, 659, 683, 706, 722, 734, 756, 788, 806, 823, 856, 862, 871, 892, 896, 923, 942, 952, 978, 986, 1004, 1007, 1020, 1025, 1041, 1049, 1051, 1080, 1084, 1107, 1127, 1131, 1138, 1161, 1166, 1178, 1190, 1194, 1213, 1219, 1228, 1240, 1260, 1272, 1274, 1286, 1299, 1315, 1316, 1327, 1340, 1345, 1353, 1368, 1373, 1379, 1381, 1387, 1390, 1394, 1398, 1417, 1421, 1436, 1476, 1484, 1488, 1489, 1492, 1495, 1496, 1501, 1504, 1513, 1519, 1596, 1626, 2965, 3010, 3015, 3021, 3027, 3031, 3035, 3047, 3051, 3065, 3069, 3075, 3076, 3081, 3082, 3093, 3108, 3114, 3143, 3149, 3189, 3294
Zero-point energy: 10.296 eV
Entropy at 298.15 K (vibrations below 60 cm^-1 counted as 60): 569.8 J/(mol K)
Rotational constants (GHz): 0.456, 0.187, 0.176